**Computed bond dissociation enthalpy by substituent (gas phase, 298.15 K, machine-learned potential, ±0.5 kcal/mol)**

substituent: molecule | product | bond dissociation enthalpy (kcal/mol)
- trimethylsilyl: C[Si](C)(C)COP(=O)(O)OP(=O)(O)O | C[Si](C)(C)C[O] + O=[P](O)OP(=O)(O)O | 108.3
- silyl: O=P(O)(O)OP(=O)(O)OC[SiH3] | O=[P](O)OP(=O)(O)O + [O]C[SiH3] | 109.8
- dimethylphosphino: CP(C)COP(=O)(O)OP(=O)(O)O | CP(C)C[O] + O=[P](O)OP(=O)(O)O | 110.2
- bromo: O=P(O)(O)OP(=O)(O)OCBr | O=[P](O)OP(=O)(O)O + [O]CBr | 112.8
- methoxy: COCOP(=O)(O)OP(=O)(O)O | COC[O] + O=[P](O)OP(=O)(O)O | 115.5
- mercapto: O=P(O)(O)OP(=O)(O)OCS | O=[P](O)OP(=O)(O)O + [O]CS | 115.6
- acetoxy: CC(=O)OCOP(=O)(O)OP(=O)(O)O | CC(=O)OC[O] + O=[P](O)OP(=O)(O)O | 115.7
- trifluoromethyl: O=P(O)(O)OP(=O)(O)OCC(F)(F)F | O=[P](O)OP(=O)(O)O + [O]CC(F)(F)F | 116.1
- fluoromethyl: O=P(O)(O)OP(=O)(O)OCCF | O=[P](O)OP(=O)(O)O + [O]CCF | 116.4
- difluoromethyl: O=P(O)(O)OP(=O)(O)OCC(F)F | O=[P](O)OP(=O)(O)O + [O]CC(F)F | 116.5
- ethynyl: C#CCOP(=O)(O)OP(=O)(O)O | C#CC[O] + O=[P](O)OP(=O)(O)O | 117.0
- chloromethyl: O=P(O)(O)OP(=O)(O)OCCCl | O=[P](O)OP(=O)(O)O + [O]CCCl | 117.1
- tert-butyl: CC(C)(C)COP(=O)(O)OP(=O)(O)O | CC(C)(C)C[O] + O=[P](O)OP(=O)(O)O | 117.1
- cyclobutyl: O=P(O)(O)OP(=O)(O)OCC1CCC1 | O=[P](O)OP(=O)(O)O + [O]CC1CCC1 | 117.2
- H: COP(=O)(O)OP(=O)(O)O | C[O] + O=[P](O)OP(=O)(O)O | 117.2
- 4-pyridyl: O=P(O)(O)OP(=O)(O)OCc1ccncc1 | O=[P](O)OP(=O)(O)O + [O]Cc1ccncc1 | 117.2
- 4-fluorophenyl: O=P(O)(O)OP(=O)(O)OCc1ccc(F)cc1 | O=[P](O)OP(=O)(O)O + [O]Cc1ccc(F)cc1 | 117.2
- nitro: O=[N+]([O-])COP(=O)(O)OP(=O)(O)O | [O]C[N+](=O)[O-] + O=[P](O)OP(=O)(O)O | 117.3
- methoxymethyl: COCCOP(=O)(O)OP(=O)(O)O | COCC[O] + O=[P](O)OP(=O)(O)O | 117.4
- 4-cyanophenyl: N#Cc1ccc(COP(=O)(O)OP(=O)(O)O)cc1 | N#Cc1ccc(C[O])cc1 + O=[P](O)OP(=O)(O)O | 117.6
- ethyl: CCCOP(=O)(O)OP(=O)(O)O | CCC[O] + O=[P](O)OP(=O)(O)O | 118.0
- carboxymethyl: O=C(O)CCOP(=O)(O)OP(=O)(O)O | [O]CCC(=O)O + O=[P](O)OP(=O)(O)O | 118.1
- 4-chlorophenyl: O=P(O)(O)OP(=O)(O)OCc1ccc(Cl)cc1 | O=[P](O)OP(=O)(O)O + [O]Cc1ccc(Cl)cc1 | 118.2
- propynyl: CC#CCOP(=O)(O)OP(=O)(O)O | CC#CC[O] + O=[P](O)OP(=O)(O)O | 118.3
- 2-furyl: O=P(O)(O)OP(=O)(O)OCc1ccco1 | O=[P](O)OP(=O)(O)O + [O]Cc1ccco1 | 118.4
- formyl: O=CCOP(=O)(O)OP(=O)(O)O | [O]CC=O + O=[P](O)OP(=O)(O)O | 118.8
- 2-hydroxyethyl: O=P(O)(O)OP(=O)(O)OCCCO | O=[P](O)OP(=O)(O)O + [O]CCCO | 118.9
- cyclopropyl: O=P(O)(O)OP(=O)(O)OCC1CC1 | O=[P](O)OP(=O)(O)O + [O]CC1CC1 | 119.0
- 4-methylphenyl: Cc1ccc(COP(=O)(O)OP(=O)(O)O)cc1 | Cc1ccc(C[O])cc1 + O=[P](O)OP(=O)(O)O | 119.1
- 2-thienyl: O=P(O)(O)OP(=O)(O)OCc1cccs1 | O=[P](O)OP(=O)(O)O + [O]Cc1cccs1 | 119.3
- 2-oxopropyl: CC(=O)CCOP(=O)(O)OP(=O)(O)O | CC(=O)CC[O] + O=[P](O)OP(=O)(O)O | 119.4
- amino: NCOP(=O)(O)OP(=O)(O)O | NC[O] + O=[P](O)OP(=O)(O)O | 119.6
- carboxy: O=C(O)COP(=O)(O)OP(=O)(O)O | [O]CC(=O)O + O=[P](O)OP(=O)(O)O | 119.6
- benzyl: O=P(O)(O)OP(=O)(O)OCCc1ccccc1 | O=[P](O)OP(=O)(O)O + [O]CCc1ccccc1 | 119.9
- carbamoyl: NC(=O)COP(=O)(O)OP(=O)(O)O | NC(=O)C[O] + O=[P](O)OP(=O)(O)O | 120.6
- cyanomethyl: N#CCCOP(=O)(O)OP(=O)(O)O | N#CCC[O] + O=[P](O)OP(=O)(O)O | 120.7
- 4-aminophenyl: Nc1ccc(COP(=O)(O)OP(=O)(O)O)cc1 | Nc1ccc(C[O])cc1 + O=[P](O)OP(=O)(O)O | 120.8
- methoxycarbonyl: COC(=O)COP(=O)(O)OP(=O)(O)O | COC(=O)C[O] + O=[P](O)OP(=O)(O)O | 121.2
- methylsulfonyl: CS(=O)(=O)COP(=O)(O)OP(=O)(O)O | CS(=O)(=O)C[O] + O=[P](O)OP(=O)(O)O | 121.9
- aminomethyl: NCCOP(=O)(O)OP(=O)(O)O | NCC[O] + O=[P](O)OP(=O)(O)O | 125.6

- vinyl: C=CCCC(C)CN | C=C[CH]CC(C)CN + [H] | 84.6
- phenyl: CC(CN)CCc1ccccc1 | CC(CN)C[CH]c1ccccc1 + [H] | 87.7
- ethynyl: C#CCCC(C)CN | C#C[CH]CC(C)CN + [H] | 88.1
- formyl: CC(CN)CCC=O | CC(CN)C[CH]C=O + [H] | 88.9
- acetamido: CC(=O)NCCC(C)CN | CC(=O)N[CH]CC(C)CN + [H] | 90.5
- amino: CC(CN)CCN | CC(CN)C[CH]N + [H] | 91.5
- mercapto: CC(CN)CCS | CC(CN)C[CH]S + [H] | 91.6
- acetyl: CC(=O)CCC(C)CN | CC(=O)[CH]CC(C)CN + [H] | 92.0
- cyano: CC(CN)CCC#N | CC(CN)C[CH]C#N + [H] | 92.1
- dimethylamino: CC(CN)CCN(C)C | CC(CN)C[CH]N(C)C + [H] | 92.1
- methylthio: CSCCC(C)CN | CS[CH]CC(C)CN + [H] | 92.2
- methoxycarbonyl: COC(=O)CCC(C)CN | COC(=O)[CH]CC(C)CN + [H] | 92.8
- carbamoyl: CC(CN)CCC(N)=O | CC(CN)C[CH]C(N)=O + [H] | 93.0
- hydroxy: CC(CN)CCO | CC(CN)C[CH]O + [H] | 93.4
- carboxy: CC(CN)CCC(=O)O | CC(CN)C[CH]C(=O)O + [H] | 93.5
- methoxy: COCCC(C)CN | CO[CH]CC(C)CN + [H] | 94.5
- nitro: CC(CN)CC[N+](=O)[O-] | CC(CN)C[CH][N+](=O)[O-] + [H] | 95.0
- cyclopropyl: CC(CN)CCC1CC1 | CC(CN)C[CH]C1CC1 + [H] | 96.5
- hydroxymethyl: CC(CN)CCCO | CC(CN)C[CH]CO + [H] | 96.7
- aminomethyl: CC(CN)CCCN | CC(CN)C[CH]CN + [H] | 97.1
- chloro: CC(CN)CCCl | CC(CN)C[CH]Cl + [H] | 97.3
- acetoxy: CC(=O)OCCC(C)CN | CC(=O)O[CH]CC(C)CN + [H] | 97.6
- benzyl: CC(CN)CCCc1ccccc1 | CC(CN)C[CH]Cc1ccccc1 + [H] | 98.1
- methyl: CCCC(C)CN | C[CH]CC(C)CN + [H] | 98.2
- bromo: CC(CN)CCBr | CC(CN)C[CH]Br + [H] | 98.2
- ethyl: CCCCC(C)CN | CC[CH]CC(C)CN + [H] | 98.4
- isopropyl: CC(C)CCC(C)CN | CC(C)[CH]CC(C)CN + [H] | 98.7
- methylsulfonyl: CC(CN)CCS(C)(=O)=O | CC(CN)C[CH]S(C)(=O)=O + [H] | 98.8
- fluoro: CC(CN)CCF | CC(CN)C[CH]F + [H] | 98.9
- tert-butyl: CC(CN)CCC(C)(C)C | CC(CN)C[CH]C(C)(C)C + [H] | 98.9
- H: CCC(C)CN | [CH2]CC(C)CN + [H] | 101.0
- trifluoromethyl: CC(CN)CCC(F)(F)F | CC(CN)C[CH]C(F)(F)F + [H] | 101.0

- hydroxymethyl: NCC1CN(CO)CCO1 | NCC1CN(CO)[CH]CO1 + [H] | 91.8
- isopropyl: CC(C)N1CCOC(CN)C1 | CC(C)N1[CH]COC(CN)C1 + [H] | 92.0
- vinyl: C=CN1CCOC(CN)C1 | C=CN1[CH]COC(CN)C1 + [H] | 92.0
- methylthio: CSN1CCOC(CN)C1 | CSN1[CH]COC(CN)C1 + [H] | 92.2
- H: NCC1CNCCO1 | NCC1CN[CH]CO1 + [H] | 92.3
- tert-butyl: CC(C)(C)N1CCOC(CN)C1 | CC(C)(C)N1[CH]COC(CN)C1 + [H] | 92.4
- carbamoyl: NCC1CN(C(N)=O)CCO1 | NCC1CN(C(N)=O)[CH]CO1 + [H] | 92.6
- phenyl: NCC1CN(c2ccccc2)CCO1 | NCC1CN(c2ccccc2)[CH]CO1 + [H] | 92.7
- acetyl: CC(=O)N1CCOC(CN)C1 | CC(=O)N1[CH]COC(CN)C1 + [H] | 93.0
- methyl: CN1CCOC(CN)C1 | CN1[CH]COC(CN)C1 + [H] | 93.1
- ethyl: CCN1CCOC(CN)C1 | CCN1[CH]COC(CN)C1 + [H] | 93.1
- dimethylamino: CN(C)N1CCOC(CN)C1 | CN(C)N1[CH]COC(CN)C1 + [H] | 93.1
- benzyl: NCC1CN(Cc2ccccc2)CCO1 | NCC1CN(Cc2ccccc2)[CH]CO1 + [H] | 93.2
- aminomethyl: NCC1CN(CN)CCO1 | NCC1CN(CN)[CH]CO1 + [H] | 93.6
- amino: NCC1CN(N)CCO1 | NCC1CN(N)[CH]CO1 + [H] | 93.9
- formyl: NCC1CN(C=O)CCO1 | NCC1CN(C=O)[CH]CO1 + [H] | 94.2
- cyclopropyl: NCC1CN(C2CC2)CCO1 | NCC1CN(C2CC2)[CH]CO1 + [H] | 94.3
- ethynyl: C#CN1CCOC(CN)C1 | C#CN1[CH]COC(CN)C1 + [H] | 94.3
- nitro: NCC1CN([N+](=O)[O-])CCO1 | NCC1CN([N+](=O)[O-])[CH]CO1 + [H] | 94.3
- methoxycarbonyl: COC(=O)N1CCOC(CN)C1 | COC(=O)N1[CH]COC(CN)C1 + [H] | 94.3
- carboxy: NCC1CN(C(=O)O)CCO1 | NCC1CN(C(=O)O)[CH]CO1 + [H] | 94.5
- mercapto: NCC1CN(S)CCO1 | NCC1CN(S)[CH]CO1 + [H] | 94.8
- acetamido: CC(=O)NN1CCOC(CN)C1 | CC(=O)NN1[CH]COC(CN)C1 + [H] | 94.9
- methylsulfonyl: CS(=O)(=O)N1CCOC(CN)C1 | CS(=O)(=O)N1[CH]COC(CN)C1 + [H] | 95.3
- cyano: N#CN1CCOC(CN)C1 | N#CN1[CH]COC(CN)C1 + [H] | 95.7
- methoxy: CON1CCOC(CN)C1 | CON1[CH]COC(CN)C1 + [H] | 96.2
- trifluoromethyl: NCC1CN(C(F)(F)F)CCO1 | NCC1CN(C(F)(F)F)[CH]CO1 + [H] | 96.3
- hydroxy: NCC1CN(O)CCO1 | NCC1CN(O)[CH]CO1 + [H] | 96.3
- acetoxy: CC(=O)ON1CCOC(CN)C1 | CC(=O)ON1[CH]COC(CN)C1 + [H] | 96.4